Calculated positions (Å), molecules relaxed and distorted. Atoms in the order of the SMILES, hydrogens last

## [C-]#[N+]CS(C)(=O)=O

0.130 eV higher:
atom x y z
C1 2.338 -0.051 -1.502
N2 1.733 -0.451 -0.588
C3 0.875 -0.878 0.436
S4 -0.871 -0.472 0.101
C5 -0.845 1.290 -0.058
O6 -1.511 -0.849 1.318
O7 -1.253 -1.027 -1.137
H8 1.142 -0.441 1.349
H9 0.919 -1.939 0.493
H10 -1.854 1.569 -0.269
H11 -0.192 1.562 -0.950
H12 -0.458 1.752 0.865

Relaxed:
atom x y z
C1 2.378 -0.051 -1.500
N2 1.715 -0.454 -0.622
C3 0.870 -0.885 0.419
S4 -0.856 -0.470 0.102
C5 -0.831 1.281 -0.082
O6 -1.538 -0.809 1.314
O7 -1.229 -1.056 -1.144
H8 1.158 -0.432 1.365
H9 0.880 -1.969 0.509
H10 -1.866 1.567 -0.253
H11 -0.219 1.541 -0.940
H12 -0.461 1.735 0.834

## CO/C(CCl)=N/COC(C)=O

5.290 eV higher:
atom x y z
C1 -2.500 1.358 1.046
O2 -1.708 1.870 -0.070
C3 -0.969 0.849 -0.697
C4 -0.247 1.421 -1.670
Cl5 -1.066 0.699 -3.283
N6 -1.046 -0.277 0.024
C7 -0.138 -1.217 -0.683
O8 0.794 -1.726 0.273
C9 1.897 -0.924 0.597
C10 2.710 -1.259 1.629
O11 2.016 0.078 -0.040
H12 -3.065 2.274 1.270
H13 -3.253 0.708 0.778
H14 -1.931 1.190 1.641
H15 0.735 0.976 -1.750
H16 -0.409 2.437 -1.872
H17 0.551 -1.034 -1.509
H18 -0.811 -2.112 -0.945
H19 2.254 -1.684 2.555
H20 3.161 -2.511 1.359
H21 3.675 -0.784 1.714

Relaxed:
atom x y z
C1 -2.573 1.480 1.006
O2 -1.810 1.830 -0.149
C3 -1.031 0.859 -0.646
C4 -0.294 1.354 -1.859
Cl5 -1.015 0.681 -3.349
N6 -0.982 -0.284 -0.098
C7 -0.143 -1.298 -0.670
O8 0.774 -1.767 0.325
C9 1.839 -0.972 0.534
C10 2.704 -1.509 1.634
O11 2.055 0.033 -0.096
H12 -3.156 2.363 1.242
H13 -3.219 0.632 0.787
H14 -1.914 1.217 1.829
H15 0.748 1.052 -1.820
H16 -0.378 2.432 -1.918
H17 0.424 -0.988 -1.547
H18 -0.750 -2.166 -0.910
H19 2.120 -1.590 2.548
H20 3.046 -2.508 1.372
H21 3.550 -0.849 1.783